# Enthalpies of isomers (computed, isolated molecules, 298.15 K)

## C16H21N3O4S (±0.04 eV)

{"isomer": "CS(=O)(=O)c1oncc1C[C@@H]1CCc2c(ccnc2CN)COC1", "enthalpy_above_the_lowest_of_these_ev": 0.000}
{"isomer": "C#C[C@@](O)(c1cccc(N)c1)[C@]12SCNC[C@@]1(OC)NCO[C@@H]2O", "enthalpy_above_the_lowest_of_these_ev": 0.388}

## C6H11FO2 (±0.018 eV)

{"isomer": "COC(=O)CC(C)(C)F", "enthalpy_above_the_lowest_of_these_ev": 0.000}
{"isomer": "COC(=O)CC[C@@H](C)F", "enthalpy_above_the_lowest_of_these_ev": 0.129}
{"isomer": "CC(C)CC(=O)[C@@H](O)F", "enthalpy_above_the_lowest_of_these_ev": 0.393}
{"isomer": "CC(=O)CC[C@@H](F)CO", "enthalpy_above_the_lowest_of_these_ev": 0.531}
{"isomer": "CC(=O)C[C@@H](O)CCF", "enthalpy_above_the_lowest_of_these_ev": 0.541}
{"isomer": "CO[C@@H]1CCC[C@@H](F)O1", "enthalpy_above_the_lowest_of_these_ev": 0.760}
{"isomer": "CO[C@@H](CC=O)CCF", "enthalpy_above_the_lowest_of_these_ev": 1.448}
{"isomer": "CO[C@@](O)(CF)C1CC1", "enthalpy_above_the_lowest_of_these_ev": 1.812}

## C17H20N6O (±0.015 eV)

{"isomer": "C#C[C@@H]1CCN(CC)[C@@H](C(=O)n2cnc(Cc3ncccn3)n2)C1", "enthalpy_above_the_lowest_of_these_ev": 0.000}
{"isomer": "C#C[C@@H]1CCN(CC)[C@H](C(=O)n2cnc(Cc3ncccn3)n2)C1", "enthalpy_above_the_lowest_of_these_ev": 0.035}

## C15H19BrN4O2 (±0.014 eV)

{"isomer": "N[C@@H](C#Cc1nc(Br)nc(CO)c1O)/C=N/C1CCCCC1", "enthalpy_above_the_lowest_of_these_ev": 0.000}
{"isomer": "N[C@@H](C#Cc1nc(Br)nc(CO)c1O)/C=N\\C1CCCCC1", "enthalpy_above_the_lowest_of_these_ev": 0.212}